**Reaction enthalpies from bond strengths (calculated, gas phase, 298.15 K, bond dissociation enthalpies in kJ/mol, machine-learned potential, ±2 kJ/mol)**

CCC1C=CC(CCl)C=C1 + methane, C -> ethane, CC + CC1C=CC(CCl)C=C1
Broken: C-C in CCC1C=CC(CCl)C=C1 379, C-H in methane, C 438
Formed: C-C in ethane, CC 377, C-H in CC1C=CC(CCl)C=C1 428
ΔH = 817 - 805 = 12 kJ/mol

CCc1nnsn1 + hydrogen chloride, Cl -> ClCCc1nnsn1 + hydrogen, [H][H]
Broken: C-H in CCc1nnsn1 429, Cl-H in hydrogen chloride, Cl 431
Formed: C-Cl in ClCCc1nnsn1 354, H-H in hydrogen, [H][H] 435
ΔH = 860 - 789 = 71 kJ/mol

C=CC(C)OC(C)=O + hydrogen chloride, Cl -> chloromethane, CCl + C=CC(C)OC=O
Broken: C-C in C=CC(C)OC(C)=O 391, Cl-H in hydrogen chloride, Cl 431
Formed: C-Cl in chloromethane, CCl 350, C-H in C=CC(C)OC=O 410
ΔH = 822 - 760 = 62 kJ/mol